Relaxed molecules, calculated positions (Å). Atoms in no particular order

atom  x (Å)   y (Å)   z (Å)
C1    0.878   -1.180  0.252
O2    0.719   -2.308  1.055
H3    0.078   1.574   -0.230
O4    -1.428  -0.918  0.650
H5    -0.209  -2.304  1.333
H6    -2.545  0.542   -1.434
C7    -0.517  0.804   -0.725
C8    1.946   -0.293  0.872
F9    2.390   0.614   -0.037
H10   -2.410  1.513   0.041
F11   1.430   0.403   1.915
F12   -1.917  2.436   -1.677
H13   2.788   -0.879  1.232
H14   -0.040  0.625   -1.690
H15   1.232   -1.462  -0.746
C16   -1.939  1.281   -0.911
C17   -0.456  -0.446  0.100

Bonds of each atom but hydrogen, with their lengths:
C1: O2 1.394, C8 1.520, H15 1.096, C17 1.530
O2: C1 1.394, H5 0.969
O4: C17 1.212
C7: H3 1.092, H14 1.091, C16 1.511, C17 1.499
C8: C1 1.520, F9 1.359, F11 1.356, H13 1.087
F9: C8 1.359
F11: C8 1.356
F12: C16 1.386
C16: H6 1.089, C7 1.511, H10 1.087, F12 1.386
C17: C1 1.530, O4 1.212, C7 1.499

Double bond: O4=C17

SMILES: O=C(CCF)[C@H](O)C(F)F

Atoms in the order of the SMILES: O4, C17, C7, C16, F12, C1, O2, C8, F9, F11

atom  x (Å)   y (Å)   z (Å)
C1    -1.713  0.247   -0.335
H2    -2.613  0.832   -0.206
H3    1.591   0.246   1.642
Br4   -2.044  -1.281  -1.475
H5    0.766   -0.344  -1.095
C6    0.572   -0.286  -0.023
N7    1.745   0.204   0.644
H8    1.958   1.142   0.337
N9    -0.620  0.539   0.186
H10   0.356   -1.297  0.326

Bonds of each atom but hydrogen, with their lengths:
C1: H2 1.081, Br4 1.935, N9 1.246
Br4: C1 1.935
C6: H5 1.091, N7 1.436, N9 1.465, H10 1.091
N7: H3 1.011, C6 1.436, H8 1.010
N9: C1 1.246, C6 1.465

Double bond: C1=N9

SMILES: NC/N=C\Br

Atoms in the order of the SMILES: N7, C6, N9, C1, Br4

atom  x (Å)   y (Å)   z (Å)
C1    1.955   3.646   -0.814
H2    4.139   2.758   1.420
H3    -1.818  0.079   0.952
H4    2.628   2.941   2.306
H5    0.768   -0.528  -0.651
C6    0.130   0.070   -0.005
H7    1.409   3.515   -1.749
H8    3.321   -0.125  -0.597
C9    3.164   0.845   -1.072
H10   -5.314  -4.069  -0.888
F11   -4.519  -5.242  0.494
H12   4.145   1.260   -1.308
H13   3.364   1.347   2.144
Si14  2.221   2.008   0.044
F15   -5.312  -3.245  0.913
C16   -1.166  -0.497  0.302
C17   3.176   2.289   1.626
C18   -1.594  -1.683  -0.175
C19   -2.892  -2.238  0.136
H20   -3.541  -1.661  0.785
C21   -4.661  -3.986  -0.018
H22   -0.942  -2.260  -0.823
H23   -0.122  1.812   1.093
H24   -2.707  -4.021  -0.986
H25   2.639   0.681   -2.014
C26   -3.322  -3.416  -0.332
C27   0.565   1.261   0.450
H28   2.907   4.126   -1.043
H29   1.382   4.330   -0.186

Bonds of each atom but hydrogen, with their lengths:
C1: H7 1.091, Si14 1.868, H28 1.090, H29 1.091
C6: H5 1.087, C16 1.448, C27 1.347
C9: H8 1.091, H12 1.091, Si14 1.867, H25 1.091
F11: C21 1.364
Si14: C1 1.868, C9 1.867, C17 1.869, C27 1.861
F15: C21 1.356
C16: H3 1.086, C6 1.448, C18 1.348
C17: H2 1.091, H4 1.090, H13 1.091, Si14 1.869
C18: C16 1.348, C19 1.446, H22 1.085
C19: C18 1.446, H20 1.084, C26 1.339
C21: H10 1.091, F11 1.364, F15 1.356, C26 1.489
C26: C19 1.339, C21 1.489, H24 1.083
C27: C6 1.347, Si14 1.861, H23 1.090

Double bonds: C6=C27, C16=C18, C19=C26

SMILES: C[Si](C)(C)/C=C/C=C/C=C/C(F)F

Atoms in the order of the SMILES: C9, Si14, C1, C17, C27, C6, C16, C18, C19, C26, C21, F11, F15

atom  x (Å)   y (Å)   z (Å)
H1    -0.468  0.846   1.192
H2    0.028   -0.209  -1.943
H3    -3.045  1.648   2.677
C4    2.419   -0.716  -2.280
O5    -2.174  -0.326  1.101
H6    0.029   -2.020  0.555
H7    -1.431  2.302   4.413
H8    -2.147  -0.426  -0.974
C9    -1.558  0.935   1.227
H10   -2.455  -1.916  -0.071
C11   -1.957  1.822   0.106
H12   -0.041  1.749   3.327
C13   -1.979  1.526   2.538
O14   1.702   -1.218  -1.228
H15   4.255   -0.946  -1.227
H16   3.867   -2.264  -2.322
N17   -2.268  2.488   -0.786
O18   1.946   -0.012  -3.125
H19   4.414   -0.707  -2.988
C20   -0.394  -1.362  -0.192
C21   -1.843  -1.018  -0.106
C22   -1.105  1.877   3.476
C23   3.838   -1.183  -2.203
C24   0.372   -0.873  -1.164

Bonds of each atom but hydrogen, with their lengths:
C4: O14 1.369, O18 1.197, C23 1.496
O5: C9 1.409, C21 1.430
C9: H1 1.094, O5 1.409, C11 1.484, C13 1.498
C11: C9 1.484, N17 1.156
C13: H3 1.082, C9 1.498, C22 1.329
O14: C4 1.369, C24 1.376
N17: C11 1.156
O18: C4 1.197
C20: H6 1.082, C21 1.492, C24 1.331
C21: O5 1.430, H8 1.094, H10 1.087, C20 1.492
C22: H7 1.079, H12 1.082, C13 1.329
C23: C4 1.496, H15 1.087, H16 1.088, H19 1.084
C24: H2 1.080, O14 1.376, C20 1.331

Double bonds: C4=O18, C13=C22, C20=C24
Triple bond: C11#N17

SMILES: C=C[C@H](C#N)OC/C=C/OC(C)=O

Atoms in the order of the SMILES: C22, C13, C9, C11, N17, O5, C21, C20, C24, O14, C4, C23, O18